Relaxed molecules: computed positions (Å); atoms in the order of the SMILES, hydrogens last

atom x y z
O1 3.13 3.82 -0.13
C2 2.48 2.92 0.33
O3 1.81 3.06 1.48
C4 2.43 1.55 -0.33
C5 1.16 0.78 -0.17
C6 0.43 0.06 -1.14
C7 -0.65 -0.46 -0.46
C8 -1.80 -1.30 -0.93
C9 -2.09 -2.48 -0.02
O10 -2.53 -1.95 1.23
N11 -0.53 -0.05 0.82
N12 0.57 0.69 1.02
H13 1.28 2.26 1.65
H14 2.65 1.69 -1.38
H15 3.26 0.98 0.10
H16 0.66 -0.05 -2.18
H17 -2.70 -0.69 -1.00
H18 -1.57 -1.67 -1.93
H19 -2.87 -3.10 -0.46
H20 -1.20 -3.08 0.12
H21 -2.75 -2.68 1.82
H22 -1.14 -0.30 1.57

Bonds of each atom but hydrogen, with their lengths:
O1: C2 1.20
C2: O1 1.20, O3 1.34, C4 1.52
O3: C2 1.34, H13 0.97
C4: C2 1.52, C5 1.49, H14 1.08, H15 1.09
C5: C4 1.49, C6 1.41, N12 1.33
C6: C5 1.41, C7 1.38, H16 1.07
C7: C6 1.38, C8 1.50, N11 1.35
C8: C7 1.50, C9 1.52, H17 1.09, H18 1.09
C9: C8 1.52, O10 1.43, H19 1.09, H20 1.08
O10: C9 1.43, H21 0.96
N11: C7 1.35, N12 1.34, H22 1.00
N12: C5 1.33, N11 1.34

Double bond: O1=C2
Aromatic bonds: C5:C6, C5:N12, C6:C7, C7:N11, N11:N12

SMILES: O=C(O)Cc1cc(CCO)[nH]n1

atom x y z
C1 -0.74 2.28 -0.74
C2 -0.33 1.04 -0.43
O3 0.06 0.11 -1.35
C4 -0.25 0.54 0.94
C5 0.15 -0.69 1.30
Si6 0.71 -2.11 0.23
H7 -0.78 2.62 -1.76
H8 -1.03 2.95 0.04
H9 0.00 0.49 -2.23
H10 -0.56 1.26 1.69
H11 0.14 -0.88 2.37
H12 -0.34 -2.59 -0.69
H13 1.94 -1.81 -0.52
H14 1.02 -3.21 1.17

Bonds of each atom but hydrogen, with their lengths:
C1: C2 1.34, H7 1.08, H8 1.07
C2: C1 1.34, O3 1.37, C4 1.46
O3: C2 1.37, H9 0.96
C4: C2 1.46, C5 1.34, H10 1.08
C5: C4 1.34, Si6 1.86, H11 1.09
Si6: C5 1.86, H12 1.48, H13 1.47, H14 1.48

Double bonds: C1=C2, C4=C5

SMILES: C=C(O)/C=C\[SiH3]

atom x y z
C1 2.82 2.58 4.10
C2 2.53 3.06 3.02
C3 2.18 3.60 1.76
C4 1.50 2.91 0.83
S5 0.98 1.27 1.07
C6 0.23 0.94 -0.57
C7 -0.90 1.88 -0.86
C8 -0.89 2.74 -1.88
C9 -0.22 -0.50 -0.56
C10 -1.15 -0.96 0.38
C11 -1.57 -2.28 0.38
C12 -1.06 -3.16 -0.57
C13 -1.48 -4.60 -0.55
F14 -0.67 -5.33 0.23
F15 -2.72 -4.76 -0.08
F16 -1.44 -5.15 -1.77
C17 -0.14 -2.72 -1.52
C18 0.28 -1.40 -1.50
H19 3.07 2.16 5.04
H20 2.48 4.62 1.54
H21 1.24 3.37 -0.11
H22 1.01 1.06 -1.33
H23 -1.74 1.84 -0.18
H24 -0.05 2.80 -2.56
H25 -1.72 3.41 -2.05
H26 -1.53 -0.28 1.13
H27 -2.28 -2.63 1.11
H28 0.25 -3.41 -2.25
H29 1.00 -1.06 -2.24

Bonds of each atom but hydrogen, with their lengths:
C1: C2 1.22, H19 1.06
C2: C1 1.22, C3 1.41
C3: C2 1.41, C4 1.34, H20 1.09
C4: C3 1.34, S5 1.74, H21 1.08
S5: C4 1.74, C6 1.83
C6: S5 1.83, C7 1.50, C9 1.51, H22 1.10
C7: C6 1.50, C8 1.33, H23 1.08
C8: C7 1.33, H24 1.08, H25 1.08
C9: C6 1.51, C10 1.40, C18 1.39
C10: C9 1.40, C11 1.39, H26 1.08
C11: C10 1.39, C12 1.39, H27 1.08
C12: C11 1.39, C13 1.50, C17 1.39
C13: C12 1.50, F14 1.34, F15 1.34, F16 1.34
F14: C13 1.34
F15: C13 1.34
F16: C13 1.34
C17: C12 1.39, C18 1.39, H28 1.08
C18: C9 1.39, C17 1.39, H29 1.09

Double bonds: C3=C4, C7=C8
Triple bond: C1#C2
Aromatic bonds: C9:C10, C9:C18, C10:C11, C11:C12, C12:C17, C17:C18

SMILES: C#C/C=C\S[C@H](C=C)c1ccc(C(F)(F)F)cc1

atom x y z
C1 -0.35 1.09 -1.50
C2 -1.10 -0.15 -1.04
C3 -0.23 -1.06 -0.16
C4 0.10 -0.45 1.16
O5 -0.99 -0.47 2.01
C6 1.27 0.08 1.52
O7 2.40 0.18 0.74
H8 -1.00 1.74 -2.09
H9 0.50 0.82 -2.13
H10 0.02 1.67 -0.65
H11 -1.98 0.13 -0.47
H12 -1.44 -0.72 -1.90
H13 -0.75 -1.99 0.03
H14 0.69 -1.32 -0.70
H15 -0.77 0.00 2.82
H16 1.44 0.48 2.51
H17 2.17 -0.06 -0.16

Bonds of each atom but hydrogen, with their lengths:
C1: C2 1.52, H8 1.09, H9 1.09, H10 1.09
C2: C1 1.52, C3 1.54, H11 1.09, H12 1.09
C3: C2 1.54, C4 1.49, H13 1.08, H14 1.10
C4: C3 1.49, O5 1.38, C6 1.33
O5: C4 1.38, H15 0.96
C6: C4 1.33, O7 1.38, H16 1.08
O7: C6 1.38, H17 0.96

Double bond: C4=C6

SMILES: CCC/C(O)=C\O

atom x y z
C1 -1.64 1.81 0.87
C2 -1.86 0.47 1.52
O3 -2.17 0.35 2.69
C4 -1.69 -0.75 0.69
C5 -1.28 -0.72 -0.56
C6 -0.83 -0.65 -1.78
C7 0.64 -0.71 -2.12
O8 1.44 -1.07 -1.00
C9 1.77 -0.06 -0.17
C10 2.52 -0.57 1.02
O11 1.47 1.09 -0.38
H12 -0.62 1.88 0.50
H13 -1.83 2.59 1.60
H14 -2.31 1.92 0.02
H15 -1.93 -1.69 1.18
H16 -1.52 -0.55 -2.61
H17 0.81 -1.49 -2.87
H18 0.96 0.25 -2.52
H19 3.28 -1.28 0.70
H20 1.82 -1.09 1.67
H21 2.96 0.27 1.55

Bonds of each atom but hydrogen, with their lengths:
C1: C2 1.51, H12 1.09, H13 1.09, H14 1.09
C2: C1 1.51, O3 1.22, C4 1.49
O3: C2 1.22
C4: C2 1.49, C5 1.32, H15 1.09
C5: C4 1.32, C6 1.30
C6: C5 1.30, C7 1.51, H16 1.08
C7: C6 1.51, O8 1.42, H17 1.10, H18 1.09
O8: C7 1.42, C9 1.35
C9: O8 1.35, C10 1.50, O11 1.21
C10: C9 1.50, H19 1.09, H20 1.09, H21 1.09
O11: C9 1.21

Double bonds: C2=O3, C4=C5, C5=C6, C9=O11

SMILES: CC(=O)C=C=CCOC(C)=O

atom x y z
C1 0.24 4.23 -2.49
O2 0.72 2.95 -2.83
C3 0.42 1.93 -1.98
C4 0.89 0.67 -2.34
C5 0.64 -0.42 -1.53
C6 -0.10 -0.31 -0.34
C7 -0.40 -1.48 0.51
C8 -0.59 -2.70 -0.03
N9 -0.97 -3.82 0.68
C10 -0.60 -1.29 1.97
C11 0.39 -0.48 2.77
C12 0.35 -1.97 2.94
C13 -0.54 0.97 0.01
C14 -0.30 2.08 -0.79
H15 -0.84 4.25 -2.43
H16 0.57 4.90 -3.28
H17 0.66 4.56 -1.54
H18 1.47 0.57 -3.25
H19 1.05 -1.39 -1.81
H20 -0.51 -2.84 -1.10
H21 -0.69 -4.70 0.28
H22 -0.79 -3.77 1.67
H23 -1.63 -1.23 2.31
H24 0.01 0.13 3.57
H25 1.23 -0.07 2.22
H26 -0.06 -2.36 3.86
H27 1.16 -2.54 2.51
H28 -1.10 1.10 0.92
H29 -0.67 3.04 -0.48

Bonds of each atom but hydrogen, with their lengths:
C1: O2 1.41, H15 1.08, H16 1.09, H17 1.09
O2: C1 1.41, C3 1.36
C3: O2 1.36, C4 1.39, C14 1.40
C4: C3 1.39, C5 1.38, H18 1.08
C5: C4 1.38, C6 1.41, H19 1.09
C6: C5 1.41, C7 1.48, C13 1.40
C7: C6 1.48, C8 1.35, C10 1.49
C8: C7 1.35, N9 1.38, H20 1.08
N9: C8 1.38, H21 1.01, H22 1.01
C10: C7 1.49, C11 1.51, C12 1.52, H23 1.09
C11: C10 1.51, C12 1.50, H24 1.08, H25 1.08
C12: C10 1.52, C11 1.50, H26 1.08, H27 1.08
C13: C6 1.40, C14 1.39, H28 1.08
C14: C3 1.40, C13 1.39, H29 1.07

Double bond: C7=C8
Aromatic bonds: C3:C4, C3:C14, C4:C5, C5:C6, C6:C13, C13:C14

SMILES: COc1ccc(/C(=C/N)C2CC2)cc1